**Computed bond dissociation enthalpies (isolated molecules, 298.15 K, from a machine-learned potential, ±0.02 eV)**

CC(=O)Oc1ncc(C(N)=O)cn1

bond	radicals formed	bond dissociation enthalpy (eV)
C-C	[CH3] + NC(=O)c1cnc(O[C]=O)nc1	4.054
C-O	C[C]=O + NC(=O)c1cnc([O])nc1	3.778
C-O	CC([O])=O + NC(=O)c1cn[c]nc1	4.399
C-C	CC(=O)Oc1nc[c]cn1 + N[C]=O	4.421
C-N	CC(=O)Oc1ncc([C]=O)cn1 + [NH2]	4.304
C-H	[CH2]C(=O)Oc1ncc(C(N)=O)cn1 + [H]	4.284
C-H	CC(=O)Oc1n[c]c(C(N)=O)cn1 + [H]	4.567
N-H	CC(=O)Oc1ncc(C([NH])=O)cn1 + [H]	4.822

CC(=O)Oc1ncc(C2CC2)cn1

bond	radicals formed	bond dissociation enthalpy (eV)
C-C	[CH3] + O=[C]Oc1ncc(C2CC2)cn1	4.061
C-O	C[C]=O + [O]c1ncc(C2CC2)cn1	3.590
C-O	CC([O])=O + [c]1ncc(C2CC2)cn1	4.390
C-C	CC(=O)Oc1nc[c]cn1 + [CH]1CC1	5.009
C-H	[CH2]C(=O)Oc1ncc(C2CC2)cn1 + [H]	4.282
C-H	CC(=O)Oc1n[c]c(C2CC2)cn1 + [H]	4.610
C-H	CC(=O)Oc1ncc([C]2CC2)cn1 + [H]	4.270
C-H	CC(=O)Oc1ncc(C2[CH]C2)cn1 + [H]	4.707

CC(=O)Oc1ncc(C=O)cn1

bond	radicals formed	bond dissociation enthalpy (eV)
C-C	[CH3] + O=[C]Oc1ncc(C=O)cn1	4.054
C-O	C[C]=O + [O]c1ncc(C=O)cn1	3.784
C-O	CC([O])=O + O=Cc1cn[c]nc1	4.397
C-C	CC(=O)Oc1nc[c]cn1 + [CH]=O	4.307
C-H	[CH2]C(=O)Oc1ncc(C=O)cn1 + [H]	4.284
C-H	CC(=O)Oc1n[c]c(C=O)cn1 + [H]	4.667
C-H	CC(=O)Oc1ncc([C]=O)cn1 + [H]	3.949

CC(=O)Oc1ncc(CN)cn1

bond	radicals formed	bond dissociation enthalpy (eV)
C-C	[CH3] + NCc1cnc(O[C]=O)nc1	4.037
C-O	C[C]=O + NCc1cnc([O])nc1	3.690
C-O	CC([O])=O + NCc1cn[c]nc1	4.387
C-C	CC(=O)Oc1nc[c]cn1 + [CH2]N	4.265
C-N	[CH2]c1cnc(OC(C)=O)nc1 + [NH2]	3.218
C-H	[CH2]C(=O)Oc1ncc(CN)cn1 + [H]	4.283
C-H	CC(=O)Oc1n[c]c(CN)cn1 + [H]	4.647
C-H	CC(=O)Oc1ncc([CH]N)cn1 + [H]	3.502
N-H	CC(=O)Oc1ncc(C[NH])cn1 + [H]	4.360

CC(=O)Oc1ncc(CO)cn1

bond	radicals formed	bond dissociation enthalpy (eV)
C-C	[CH3] + O=[C]Oc1ncc(CO)cn1	4.051
C-O	C[C]=O + [O]c1ncc(CO)cn1	3.711
C-O	CC([O])=O + OCc1cn[c]nc1	4.391
C-C	CC(=O)Oc1nc[c]cn1 + [CH2]O	4.403
C-O	[CH2]c1cnc(OC(C)=O)nc1 + [OH]	3.542
C-H	[CH2]C(=O)Oc1ncc(CO)cn1 + [H]	4.284
C-H	CC(=O)Oc1n[c]c(CO)cn1 + [H]	4.649
C-H	CC(=O)Oc1ncc([CH]O)cn1 + [H]	3.628
O-H	CC(=O)Oc1ncc(C[O])cn1 + [H]	4.590

CC(=O)Oc1ncc(Cc2ccccc2)cn1

bond	radicals formed	bond dissociation enthalpy (eV)
C-C	[CH3] + O=[C]Oc1ncc(Cc2ccccc2)cn1	4.039
C-O	C[C]=O + [O]c1ncc(Cc2ccccc2)cn1	3.676
C-O	CC([O])=O + [c]1ncc(Cc2ccccc2)cn1	4.390
C-C	CC(=O)Oc1nc[c]cn1 + [CH2]c1ccccc1	4.060
C-C	[CH2]c1cnc(OC(C)=O)nc1 + [c]1ccccc1	3.965
C-H	[CH2]C(=O)Oc1ncc(Cc2ccccc2)cn1 + [H]	4.284
C-H	CC(=O)Oc1n[c]c(Cc2ccccc2)cn1 + [H]	4.651
C-H	CC(=O)Oc1ncc([CH]c2ccccc2)cn1 + [H]	3.619
C-H	CC(=O)Oc1ncc(Cc2[c]cccc2)cn1 + [H]	4.886
C-H	CC(=O)Oc1ncc(Cc2c[c]ccc2)cn1 + [H]	4.889
C-H	CC(=O)Oc1ncc(Cc2cc[c]cc2)cn1 + [H]	4.904

CC(=O)Oc1ncc(F)cn1

bond	radicals formed	bond dissociation enthalpy (eV)
C-C	[CH3] + O=[C]Oc1ncc(F)cn1	4.072
C-O	C[C]=O + [O]c1ncc(F)cn1	3.677
C-O	CC([O])=O + Fc1cn[c]nc1	4.394
C-F	CC(=O)Oc1nc[c]cn1 + [F]	5.428
C-H	[CH2]C(=O)Oc1ncc(F)cn1 + [H]	4.285
C-H	CC(=O)Oc1n[c]c(F)cn1 + [H]	4.710

CC(=O)Oc1ncc(N(C)C)cn1

bond	radicals formed	bond dissociation enthalpy (eV)
C-C	[CH3] + CN(C)c1cnc(O[C]=O)nc1	4.039
C-O	C[C]=O + CN(C)c1cnc([O])nc1	3.274
C-O	CC([O])=O + CN(C)c1cn[c]nc1	4.405
C-N	CC(=O)Oc1nc[c]cn1 + C[N]C	4.197
C-N	C[N]c1cnc(OC(C)=O)nc1 + [CH3]	3.089
C-H	[CH2]C(=O)Oc1ncc(N(C)C)cn1 + [H]	4.279
C-H	CC(=O)Oc1n[c]c(N(C)C)cn1 + [H]	4.561
C-H	[CH2]N(C)c1cnc(OC(C)=O)nc1 + [H]	3.948